## Isomers of C9H12ClN (calculated, isolated molecules, 298.15 K, ±0.2 kcal/mol)

{"isomer": "C#CC[C@H](C=C)N/C=C\\CCl", "relative_enthalpy_kcal_per_mol": 0.0}
{"isomer": "C#CC[C@H](C=C)N/C=C/CCl", "relative_enthalpy_kcal_per_mol": 0.3}